Geometry (calculated, gas phase, Å, at the energy minimum)

17
C5H5N5O2
C -0.2234 -0.4303 0.4866
O 1.7033 0.5331 -1.5564
N -1.5003 1.3910 -0.3777
H 1.8943 -0.8977 0.0442
H -3.1703 -0.2740 1.8159
H -0.5532 2.7117 -1.8243
O 2.2318 -2.8923 1.2717
C -2.3303 -0.0102 1.1893
C 0.6681 1.1454 -1.3625
N -1.2413 -0.7632 1.2796
H 2.0945 -3.6708 1.8174
C 1.0118 -1.2201 0.5776
N -2.5067 1.0597 0.4134
C -0.3779 0.6746 -0.3776
N 0.3429 2.2901 -1.9907
N 0.9877 -2.2866 1.2847
H 0.9689 2.6396 -2.6913

Structure: NC(=O)c1nncnc1/C=N/O